Dissociation curves of NC(=O)NCl and Clc1ccccc1, C···C (calculated, gas phase, molecules kept rigid in the shapes that they have in contact, zero with the same shapes far apart, machine-learned potential, ±0.1 kcal/mol)

{"distance_angstrom": 2.87, "interaction_energy_kcal_per_mol": -2.3}
{"distance_angstrom": 3.07, "interaction_energy_kcal_per_mol": -4.5}
{"distance_angstrom": 3.27, "interaction_energy_kcal_per_mol": -5.0}
{"distance_angstrom": 3.47, "interaction_energy_kcal_per_mol": -4.7}
{"distance_angstrom": 3.67, "interaction_energy_kcal_per_mol": -4.1}
{"distance_angstrom": 3.97, "interaction_energy_kcal_per_mol": -3.2}
{"distance_angstrom": 4.27, "interaction_energy_kcal_per_mol": -2.4}
{"distance_angstrom": 4.77, "interaction_energy_kcal_per_mol": -1.5}
{"distance_angstrom": 5.27, "interaction_energy_kcal_per_mol": -1.0}
{"distance_angstrom": 6.27, "interaction_energy_kcal_per_mol": -0.5}
{"distance_angstrom": 7.27, "interaction_energy_kcal_per_mol": -0.3}
{"distance_angstrom": 9.27, "interaction_energy_kcal_per_mol": -0.1}